## Calculated effects of one substituent (gas phase, 298.15 K, ±2 kJ/mol)

### Bond dissociation enthalpy

| substituent | molecule | product | bond dissociation enthalpy (kJ/mol) |
| --- | --- | --- | --- |
| tert-butyl | CC(C)(C)c1ccc(P(=O)(O)O)cc1 | CC(C)(C)c1c[c]c(P(=O)(O)O)cc1 + [H] | 472.3 |
| amino | Nc1ccc(P(=O)(O)O)cc1 | Nc1c[c]c(P(=O)(O)O)cc1 + [H] | 473.1 |
| hydroxymethyl | O=P(O)(O)c1ccc(CO)cc1 | O=P(O)(O)c1[c]cc(CO)cc1 + [H] | 473.3 |
| H | O=P(O)(O)c1ccccc1 | O=P(O)(O)c1[c]cccc1 + [H] | 473.7 |
| mercapto | O=P(O)(O)c1ccc(S)cc1 | O=P(O)(O)c1[c]cc(S)cc1 + [H] | 474.2 |
| acetamido | CC(=O)Nc1ccc(P(=O)(O)O)cc1 | CC(=O)Nc1c[c]c(P(=O)(O)O)cc1 + [H] | 474.4 |
| trifluoromethyl | O=P(O)(O)c1ccc(C(F)(F)F)cc1 | O=P(O)(O)c1[c]cc(C(F)(F)F)cc1 + [H] | 476.5 |
| bromo | O=P(O)(O)c1ccc(Br)cc1 | O=P(O)(O)c1[c]cc(Br)cc1 + [H] | 478.9 |

| substituent | molecule | product | bond dissociation enthalpy (kJ/mol) |
| --- | --- | --- | --- |
| fluoro | O=C(Cc1ccccc1)NCF | O=[C]Cc1ccccc1 + [NH]CF | 405.5 |
| bromo | O=C(Cc1ccccc1)NCBr | O=[C]Cc1ccccc1 + [NH]CBr | 410.4 |
| methyl | CCNC(=O)Cc1ccccc1 | CC[NH] + O=[C]Cc1ccccc1 | 410.5 |
| methoxycarbonyl | COC(=O)CNC(=O)Cc1ccccc1 | COC(=O)C[NH] + O=[C]Cc1ccccc1 | 411.3 |
| ethyl | CCCNC(=O)Cc1ccccc1 | CCC[NH] + O=[C]Cc1ccccc1 | 411.5 |
| methoxy | COCNC(=O)Cc1ccccc1 | COC[NH] + O=[C]Cc1ccccc1 | 412.6 |
| dimethylamino | CN(C)CNC(=O)Cc1ccccc1 | CN(C)C[NH] + O=[C]Cc1ccccc1 | 413.9 |
| trifluoromethyl | O=C(Cc1ccccc1)NCC(F)(F)F | O=[C]Cc1ccccc1 + [NH]CC(F)(F)F | 414.6 |

### Deprotonation enthalpy

| substituent | molecule | product | deprotonation enthalpy (kJ/mol) |
| --- | --- | --- | --- |
| methylsulfinyl | CSc1cc(S(C)=O)[nH]n1 | CSc1cc(S(C)=O)[n-]n1 | 1404.3 |
| carbamoyl | CSc1cc(C(N)=O)[nH]n1 | CSc1cc(C(N)=O)[n-]n1 | 1405.1 |
| bromo | CSc1cc(Br)[nH]n1 | CSc1cc(Br)[n-]n1 | 1415.5 |
| fluoro | CSc1cc(F)[nH]n1 | CSc1cc(F)[n-]n1 | 1421.0 |
| methoxycarbonyl | COC(=O)c1cc(SC)n[nH]1 | COC(=O)c1cc(SC)n[n-]1 | 1424.0 |
| hydroxy | CSc1cc(O)[nH]n1 | CSc1cc(O)[n-]n1 | 1438.2 |
| H | CSc1cc[nH]n1 | CSc1cc[n-]n1 | 1461.2 |
| methyl | CSc1cc(C)[nH]n1 | CSc1cc(C)[n-]n1 | 1464.6 |